Molecules in contact (calculated, gas phase, best geometry found, against the relaxed molecules far apart, ±0.4 kJ/mol)

pair	binding energy (kJ/mol)
Cl with Clc1ccccc1	13.8